Vibrations, calculated (isolated molecules, harmonic)

**O=C[C@H]1CC[C@@H](CCO)C[C@@H]1C(=O)O, C10H16O4**

Vibrational wavenumbers, cm⁻¹: 32, 40, 66, 96, 101, 138, 148, 201, 219, 250, 262, 302, 329, 360, 371, 409, 449, 478, 541, 594, 604, 660, 720, 736, 787, 810, 849, 893, 914, 934, 942, 966, 994, 1025, 1052, 1072, 1080, 1107, 1123, 1132, 1140, 1173, 1191, 1195, 1247, 1253, 1265, 1286, 1297, 1313, 1329, 1338, 1361, 1376, 1382, 1386, 1395, 1417, 1418, 1441, 1457, 1486, 1489, 1501, 1507, 1540, 1776, 1812, 2925, 3010, 3025, 3027, 3031, 3034, 3036, 3050, 3066, 3072, 3078, 3081, 3088, 3100, 3770, 3861
Zero-point energy: 675 kJ/mol
Entropy at 298.15 K (vibrations below 60 cm^-1 counted as 60): 497.5 J/(mol K)
Rotational constants (GHz): 0.967, 0.483, 0.386

**O=C[C@H]1CC[C@H](Cl)N1, C5H8ClNO**

Vibrational wavenumbers, cm⁻¹: 41, 68, 138, 265, 314, 340, 402, 469, 574, 646, 731, 829, 846, 927, 947, 961, 1006, 1025, 1097, 1115, 1150, 1201, 1240, 1274, 1288, 1321, 1328, 1343, 1378, 1408, 1458, 1488, 1506, 1786, 2924, 3069, 3070, 3081, 3133, 3151, 3154, 3584
Zero-point energy: 341 kJ/mol
Entropy at 298.15 K (vibrations below 60 cm^-1 counted as 60): 374.1 J/(mol K)
Rotational constants (GHz): 3.852, 0.968, 0.904

**O=C[C@H]1CC[C@H](NC(=O)c2ccccc2)[C@H]2CCCCCC[C@H]2C1, C21H29NO2**

Vibrational wavenumbers, cm⁻¹: 20, 26, 32, 46, 60, 78, 88, 112, 114, 153, 169, 171, 194, 231, 239, 260, 272, 281, 312, 320, 335, 362, 366, 390, 396, 410, 421, 441, 467, 473, 496, 508, 533, 563, 603, 625, 683, 702, 710, 721, 738, 749, 798, 807, 813, 847, 860, 864, 887, 889, 901, 903, 911, 946, 966, 992, 995, 999, 1012, 1016, 1018, 1033, 1042, 1047, 1061, 1073, 1086, 1091, 1100, 1119, 1126, 1138, 1153, 1161, 1167, 1171, 1174, 1192, 1196, 1201, 1218, 1247, 1255, 1266, 1280, 1286, 1296, 1304, 1310, 1328, 1330, 1336, 1342, 1348, 1351, 1362, 1374, 1377, 1381, 1384, 1393, 1398, 1402, 1408, 1411, 1413, 1423, 1433, 1480, 1486, 1488, 1489, 1490, 1491, 1497, 1502, 1508, 1520, 1521, 1549, 1629, 1652, 1725, 1780, 2894, 2976, 2997, 3009, 3012, 3014, 3014, 3017, 3021, 3025, 3025, 3041, 3044, 3046, 3053, 3055, 3060, 3063, 3066, 3072, 3091, 3092, 3093, 3174, 3186, 3196, 3206, 3213, 3648
Zero-point energy: 1229 kJ/mol
Entropy at 298.15 K (vibrations below 60 cm^-1 counted as 60): 648.2 J/(mol K)
Rotational constants (GHz): 0.310, 0.146, 0.106

**O=C[C@H]1CC[C@H](N[C@@H](OC(=O)c2ccccc2)n2ncnn2)CN1, C15H18N6O3**

Vibrational wavenumbers, cm⁻¹: 18, 20, 33, 36, 50, 56, 67, 87, 98, 120, 149, 166, 172, 193, 263, 283, 296, 318, 341, 350, 398, 410, 418, 435, 446, 469, 528, 559, 602, 624, 671, 681, 697, 710, 717, 720, 726, 782, 792, 801, 817, 823, 869, 871, 895, 897, 904, 926, 948, 960, 962, 967, 1003, 1016, 1018, 1022, 1036, 1045, 1048, 1069, 1095, 1096, 1102, 1119, 1150, 1160, 1176, 1178, 1195, 1200, 1214, 1224, 1238, 1252, 1299, 1301, 1309, 1317, 1336, 1346, 1351, 1356, 1368, 1376, 1378, 1389, 1396, 1414, 1421, 1444, 1485, 1486, 1494, 1498, 1500, 1513, 1525, 1530, 1633, 1651, 1774, 1780, 2904, 3005, 3013, 3029, 3052, 3085, 3096, 3098, 3103, 3162, 3186, 3197, 3206, 3215, 3219, 3296, 3501, 3539
Zero-point energy: 887 kJ/mol
Entropy at 298.15 K (vibrations below 60 cm^-1 counted as 60): 633.4 J/(mol K)
Rotational constants (GHz): 0.248, 0.184, 0.122

**O=C[C@H]1CC[C@H](NCc2ccncc2)C[C@H]1SCC(F)(F)F, C15H19F3N2OS**

Vibrational wavenumbers, cm⁻¹: 17, 28, 36, 45, 58, 62, 85, 91, 116, 144, 159, 172, 175, 218, 235, 268, 295, 324, 336, 356, 366, 379, 387, 404, 441, 476, 498, 537, 540, 548, 596, 640, 649, 677, 732, 740, 751, 778, 783, 810, 820, 834, 854, 863, 873, 893, 899, 909, 945, 965, 983, 987, 1006, 1008, 1029, 1043, 1058, 1087, 1094, 1097, 1107, 1114, 1150, 1162, 1163, 1183, 1228, 1234, 1243, 1252, 1254, 1261, 1278, 1293, 1308, 1313, 1331, 1345, 1349, 1359, 1366, 1379, 1385, 1395, 1417, 1422, 1430, 1446, 1465, 1480, 1485, 1490, 1496, 1514, 1530, 1612, 1648, 1776, 2912, 2946, 2978, 3029, 3035, 3045, 3047, 3061, 3064, 3087, 3096, 3109, 3116, 3167, 3171, 3174, 3184, 3198, 3532
Zero-point energy: 866 kJ/mol
Entropy at 298.15 K (vibrations below 60 cm^-1 counted as 60): 629.6 J/(mol K)
Rotational constants (GHz): 0.614, 0.113, 0.108